# Dissociation curves, computed (gas phase, molecules kept rigid in the shapes that they have in contact, zero with the same shapes far apart, ±0.1 kcal/mol)

## N#CCC=S and methanethiol, CS, C···S

{"distance_angstrom": 3.22, "energy_kcal_per_mol": -2.9}
{"distance_angstrom": 3.42, "energy_kcal_per_mol": -4.3}
{"distance_angstrom": 3.62, "energy_kcal_per_mol": -4.7}
{"distance_angstrom": 3.82, "energy_kcal_per_mol": -4.5}
{"distance_angstrom": 4.02, "energy_kcal_per_mol": -4.0}
{"distance_angstrom": 4.32, "energy_kcal_per_mol": -3.2}
{"distance_angstrom": 4.62, "energy_kcal_per_mol": -2.6}
{"distance_angstrom": 5.12, "energy_kcal_per_mol": -1.7}
{"distance_angstrom": 5.62, "energy_kcal_per_mol": -1.1}
{"distance_angstrom": 6.62, "energy_kcal_per_mol": -0.5}
{"distance_angstrom": 7.62, "energy_kcal_per_mol": -0.3}
{"distance_angstrom": 9.62, "energy_kcal_per_mol": -0.1}

## CO[SiH2]CO and formamide, NC=O, H···O

{"distance_angstrom": 1.47, "energy_kcal_per_mol": -6.9}
{"distance_angstrom": 1.67, "energy_kcal_per_mol": -12.4}
{"distance_angstrom": 1.87, "energy_kcal_per_mol": -13.6}
{"distance_angstrom": 2.07, "energy_kcal_per_mol": -12.9}
{"distance_angstrom": 2.27, "energy_kcal_per_mol": -11.4}
{"distance_angstrom": 2.57, "energy_kcal_per_mol": -9.0}
{"distance_angstrom": 2.87, "energy_kcal_per_mol": -6.9}
{"distance_angstrom": 3.37, "energy_kcal_per_mol": -4.3}
{"distance_angstrom": 3.87, "energy_kcal_per_mol": -2.7}
{"distance_angstrom": 4.87, "energy_kcal_per_mol": -1.2}
{"distance_angstrom": 5.87, "energy_kcal_per_mol": -0.6}
{"distance_angstrom": 7.87, "energy_kcal_per_mol": -0.2}